**Deprotonation enthalpies of CN=CCB(O)O, computed (isolated molecules, 298.15 K, machine-learned potential, ±1.8 kJ/mol)**

ion formed: atom, deprotonation enthalpy (kJ/mol)
CN=CCB([O-])O: O, 1502.2